Geometry and vibrations of C#C[C@@H]1C[C@@H](Cl)C[C@](N)(NC(C)=O)C[C@H]1OC(F)(F)F, C12H16ClF3N2O2, computed (isolated molecules, Å, at the energy minimum):

36
C#C[C@@H]1C[C@@H](Cl)C[C@](N)(NC(C)=O)C[C@H]1OC(F)(F)F
H 3.515 -0.423 -2.568
C -0.713 0.394 -1.384
F 2.538 2.667 2.583
H 0.938 -0.218 0.862
H -0.834 -2.083 1.250
F 2.733 0.540 2.306
C 0.192 0.531 1.116
N -1.554 1.198 -2.275
C -0.891 -0.075 2.009
C -0.381 1.212 -0.123
O 0.804 1.581 1.909
F 2.589 1.826 0.597
H 2.705 -1.841 -3.219
H 2.339 -0.232 -3.881
H 0.331 1.974 -0.439
C 1.519 -0.670 -1.908
H -1.266 2.169 -2.227
H -1.983 -1.164 -2.061
Cl -3.590 0.127 0.173
H -2.868 -2.054 -0.101
C -1.411 -0.955 -1.157
C 2.135 1.642 1.851
H 0.406 0.507 -3.138
C 2.576 -0.789 -2.978
N 0.494 0.169 -2.195
C -1.581 -1.297 1.390
C -2.302 -1.139 0.060
H -1.293 1.729 0.180
O 1.605 -1.289 -0.857
H -1.639 0.702 2.191
H -2.509 1.166 -1.942
C 0.127 -0.861 4.347
H -2.299 -1.665 2.123
C -0.330 -0.484 3.298
H -0.641 -1.722 -1.066
H 0.539 -1.173 5.274

Harmonic vibrations (cm^-1): 28, 37, 43, 49, 67, 77, 94, 112, 122, 137, 167, 196, 211, 239, 254, 265, 279, 293, 335, 350, 364, 399, 410, 437, 462, 484, 500, 503, 512, 553, 570, 609, 631, 643, 647, 650, 661, 673, 675, 710, 822, 853, 880, 889, 916, 926, 970, 993, 1000, 1025, 1042, 1061, 1062, 1077, 1105, 1124, 1145, 1174, 1179, 1203, 1215, 1252, 1259, 1283, 1292, 1294, 1310, 1325, 1354, 1362, 1364, 1370, 1401, 1407, 1419, 1425, 1442, 1473, 1480, 1488, 1490, 1493, 1535, 1665, 1730, 2179, 3037, 3046, 3053, 3055, 3059, 3095, 3102, 3108, 3110, 3136, 3144, 3149, 3463, 3484, 3575, 3629
Zero-point energy: 738 kJ/mol
Entropy at 298.15 K (vibrations below 60 cm^-1 counted as 60): 615.4 J/(mol K)
Rotational constants (GHz): 0.361, 0.279, 0.200